Geometry, calculated (gas phase, Å, at the energy minimum)

**NC[C@](F)(CO)[C@H]1S[C@@](Cl)(NO)C[C@H]1Cl, C7H13Cl2FN2O2S**

28
NC[C@](F)(CO)[C@H]1S[C@@](Cl)(NO)C[C@H]1Cl
H -1.585 0.584 -0.621
H -1.708 -0.370 -3.152
Cl -1.609 2.725 2.707
C 0.017 2.320 0.568
S -0.953 0.019 1.615
H -0.168 -2.378 0.838
H 1.140 3.114 3.882
C -0.688 0.140 -0.187
H 0.895 -4.173 -0.512
O -0.830 -0.015 -3.001
C -0.353 1.705 1.923
H -0.128 -1.972 -2.840
H 0.962 -0.682 -2.331
N 0.724 1.564 2.887
C -0.542 -1.208 -0.897
C -0.076 -1.012 -2.332
O 1.405 2.815 3.008
H -0.861 2.818 0.156
C 0.256 -2.271 -0.164
N 0.262 -3.509 -0.936
Cl 2.057 0.609 -0.030
H 1.413 0.948 2.467
F -1.863 -1.710 -0.987
H -0.658 -3.927 -0.918
H 0.806 3.056 0.701
H 1.279 -1.919 -0.049
H 0.416 1.530 -1.415
C 0.392 1.198 -0.381

Rotational constants (GHz): 0.725, 0.283, 0.264

**NC[C@H]1CCC[C@@](F)(S)NC1, C7H15FN2S**

26
NC[C@H]1CCC[C@@](F)(S)NC1
H 0.180 1.903 -1.584
H 2.318 1.856 -0.384
F 1.665 -1.797 -0.376
C -2.147 0.794 -1.005
H -0.852 0.530 1.562
H -0.283 -2.261 1.135
H -1.882 -0.757 0.959
H -4.037 0.056 -1.296
N 0.061 -1.321 1.253
H -2.869 -0.884 -1.916
H -2.023 1.366 -1.931
C -0.783 0.273 -0.562
H -0.029 2.142 0.139
H 2.019 0.366 -1.250
C -0.899 -0.302 0.852
H -2.523 1.490 -0.250
C 1.689 0.964 -0.401
H 1.605 0.701 1.764
H -0.483 -0.529 -1.246
S 2.277 -2.311 2.103
C 1.976 0.180 0.880
C 0.245 1.398 -0.617
H 3.055 0.098 0.994
H 3.409 -2.417 1.396
C 1.417 -1.238 0.907
N -3.107 -0.301 -1.125

Rotational constants (GHz): 1.726, 0.571, 0.492

**C=C[C@H](N)C(=O)O, C4H7NO2**

14
C=C[C@H](N)C(=O)O
O -0.195 -2.577 -0.038
O -0.914 -1.529 -1.869
C 0.757 1.919 -0.367
C -0.064 0.951 -0.766
H 1.046 2.710 -1.042
H -1.569 -0.026 0.359
C -0.520 -0.192 0.097
H -0.147 0.163 2.086
H 0.053 -2.247 0.848
H 1.190 -0.172 1.217
N 0.214 -0.410 1.338
H 1.160 1.959 0.636
C -0.554 -1.492 -0.725
H -0.456 0.941 -1.774

Rotational constants (GHz): 4.458, 2.063, 1.507

**N#Cc1ccc(N([SiH3])C(=O)O)cc1, C8H8N2O2Si**

21
N#Cc1ccc(N([SiH3])C(=O)O)cc1
O 2.261 0.570 1.503
C 2.438 0.764 0.186
H -2.114 -2.499 -0.379
H 0.366 0.412 -2.939
O 3.481 1.145 -0.302
C 0.108 0.040 -0.044
C -1.677 -1.579 -0.022
C -0.561 0.795 0.918
N -4.610 -1.643 1.898
C -3.596 -1.280 1.472
H 0.071 -1.729 -1.253
C -0.455 -1.144 -0.512
H -0.124 1.716 1.274
H -2.296 0.938 2.169
H 2.010 2.139 -2.563
H 3.109 0.782 1.910
N 1.347 0.482 -0.586
C -2.339 -0.829 0.950
H 2.699 -0.178 -2.790
Si 1.657 0.738 -2.310
C -1.776 0.360 1.420

Rotational constants (GHz): 1.771, 0.365, 0.323

**Cc1cnc(/C=N/[C@H]2NCC[C@H]2C(C)(C)C)c2ncccc12, C18H24N4**

46
Cc1cnc(/C=N/[C@H]2NCC[C@H]2C(C)(C)C)c2ncccc12
H 1.447 -3.363 3.617
C 2.559 1.604 3.634
H 2.078 1.631 4.613
N 0.362 -0.608 -1.956
C 2.133 -1.426 2.838
C -0.423 -0.255 -5.636
N -0.109 -2.238 2.758
H -5.103 0.824 -4.127
C 2.305 1.189 1.205
C 1.585 1.122 2.555
C 0.439 -0.568 -3.305
N 0.071 -0.899 0.789
H 0.788 -0.224 3.993
N -3.126 0.218 -1.476
H 1.535 -3.268 1.855
H 2.913 2.609 3.401
H -2.996 0.363 -5.363
C -3.029 0.323 -4.283
H 3.429 0.949 3.699
H -1.779 0.009 0.543
C -0.112 -0.886 2.234
H -0.659 0.726 -6.049
C -0.607 -0.278 -4.149
H -1.048 -0.385 2.509
C -1.861 0.004 -3.549
H -5.098 0.708 -1.645
C -4.189 0.576 -3.605
H 0.608 -0.489 -5.892
C -4.185 0.511 -2.194
H 2.818 -1.437 3.684
C -0.873 -0.405 0.096
H 0.721 3.100 2.400
C -1.964 -0.034 -2.140
H -0.172 2.015 3.471
C -0.796 -0.359 -1.381
C 1.288 -2.710 2.760
C 1.107 -0.288 2.948
H 1.417 -0.783 -3.717
H 2.719 -1.316 1.929
H 1.712 0.773 0.394
H -0.709 -2.841 2.212
H -1.068 -0.984 -6.127
H 3.252 0.652 1.235
H 2.530 2.232 0.974
H -0.298 1.834 1.717
C 0.385 2.070 2.534

Rotational constants (GHz): 0.541, 0.142, 0.137

**Cc1cnc(/C=N\[C@H]2NCC[C@@H]2C(C)(C)C)c2ncccc12, C18H24N4**

46
Cc1cnc(/C=N\[C@H]2NCC[C@@H]2C(C)(C)C)c2ncccc12
C -1.362 -0.908 -1.890
N 0.879 2.538 0.171
H -0.422 -3.365 0.354
C 3.327 0.195 3.828
H -0.773 -1.385 -2.678
N 0.644 0.448 -2.254
C 1.662 1.534 0.653
C 2.038 1.430 2.010
H -3.317 -1.025 0.163
C 1.538 2.409 2.902
H -0.281 0.240 -0.356
C -2.457 -3.096 -1.415
C -1.610 -1.977 -0.810
C -0.268 -2.566 -0.373
C -2.331 -1.413 0.415
H 3.980 -1.313 1.669
N -1.432 1.448 -1.608
H -1.766 -0.605 0.881
H -2.464 -2.201 1.158
H 3.859 1.076 4.188
H -0.894 2.302 -1.676
H -0.182 4.217 0.629
H 0.268 -2.983 -1.227
C 3.314 -0.496 1.422
H 0.376 -1.817 0.088
C -2.625 -0.297 -2.528
C -0.546 0.316 -1.410
H 0.331 4.168 3.059
H -2.604 -3.897 -0.689
C 0.736 3.403 2.412
H 3.989 -0.662 3.922
C 1.788 0.556 -1.712
H -3.076 1.821 -2.870
C 2.137 0.541 -0.257
H -1.967 -3.520 -2.293
H 2.472 0.035 4.486
H -3.440 -2.732 -1.717
H 1.790 2.366 3.952
H -1.642 1.213 -3.724
C 0.441 3.428 1.030
C -2.224 1.146 -2.799
N 2.956 -0.417 0.115
H -2.931 -0.827 -3.428
H -3.456 -0.310 -1.823
C 2.892 0.365 2.404
H 2.651 0.619 -2.373

Rotational constants (GHz): 0.456, 0.207, 0.181